**Conformers (computed, gas phase, atoms numbered as in the SMILES, hydrogens last, ±0.4 kJ/mol)**

**COCN(CCCc1cnon1)[C@H]1[C@H]2CC[C@@H]2[C@@H](S)C[C@H]1C(N)=O**

conformer: shape | relative energy (kJ/mol)
1: C1-O2-C3-N4 174°; O2-C3-N4-C5 -67°; C3-N4-C5-C6 -122°; N4-C5-C6-C7 -178°; C5-C6-C7-C8 -69°; N4 on C13 axial; C15 on C14 equatorial; C16 on C17 equatorial; S19 on C18 equatorial; C22 on C21 equatorial | 0.0
2: C1-O2-C3-N4 -64°; O2-C3-N4-C5 -63°; C3-N4-C5-C6 -58°; N4-C5-C6-C7 -166°; C5-C6-C7-C8 -178°; N4 on C13 axial; C15 on C14 equatorial; C16 on C17 equatorial; S19 on C18 equatorial; C22 on C21 equatorial | 2.1
3: C1-O2-C3-N4 176°; O2-C3-N4-C5 54°; C3-N4-C5-C6 155°; N4-C5-C6-C7 177°; C5-C6-C7-C8 -180°; N4 on C13 axial; C15 on C14 equatorial; C16 on C17 equatorial; S19 on C18 equatorial; C22 on C21 equatorial | 7.2
4: C1-O2-C3-N4 73°; O2-C3-N4-C5 61°; C3-N4-C5-C6 -93°; N4-C5-C6-C7 -174°; C5-C6-C7-C8 178°; N4 on C13 axial; C15 on C14 equatorial; C16 on C17 equatorial; S19 on C18 equatorial; C22 on C21 equatorial | 8.4

**COCN(CCCl)[C@](C#N)(c1cnnnc1)C(O)O**

1: C1-O2-C3-N4 -178°; O2-C3-N4-C5 140°; C3-N4-C5-C6 -95°; N4-C5-C6-Cl7 65°; C3-N4-C8-C9 -70°; hydrogen bond O19-H···O2 1.91 Å | 0.0
2: C1-O2-C3-N4 179°; O2-C3-N4-C5 -67°; C3-N4-C5-C6 -58°; N4-C5-C6-Cl7 -56°; C3-N4-C8-C9 -85° | 1.5
3: C1-O2-C3-N4 -67°; O2-C3-N4-C5 153°; C3-N4-C5-C6 -87°; N4-C5-C6-Cl7 176°; C3-N4-C8-C9 -66° | 5.9
4: C1-O2-C3-N4 175°; O2-C3-N4-C5 -65°; C3-N4-C5-C6 -100°; N4-C5-C6-Cl7 176°; C3-N4-C8-C9 168°; hydrogen bond O19-H···O2 1.77 Å | 6.7
5: C1-O2-C3-N4 -175°; O2-C3-N4-C5 -69°; C3-N4-C5-C6 -77°; N4-C5-C6-Cl7 -62°; C3-N4-C8-C9 25° | 7.5

**COCN(COCc1ccc(OC)nc1)c1nnco1**

1: C1-O2-C3-N4 -70°; O2-C3-N4-C5 -79°; C3-N4-C5-O6 -65°; N4-C5-O6-C7 -82°; C5-O6-C7-C8 71° | 0.0
2: C1-O2-C3-N4 68°; O2-C3-N4-C5 58°; C3-N4-C5-O6 -89°; N4-C5-O6-C7 178°; C5-O6-C7-C8 -68° | 8.5
3: C1-O2-C3-N4 66°; O2-C3-N4-C5 -119°; C3-N4-C5-O6 -58°; N4-C5-O6-C7 -61°; C5-O6-C7-C8 -60° | 9.7
4: C1-O2-C3-N4 71°; O2-C3-N4-C5 81°; C3-N4-C5-O6 -109°; N4-C5-O6-C7 77°; C5-O6-C7-C8 -172° | 11.0
5: C1-O2-C3-N4 -172°; O2-C3-N4-C5 -70°; C3-N4-C5-O6 -131°; N4-C5-O6-C7 58°; C5-O6-C7-C8 59° | 17.6